Calculated conformers of C=Cc1cccc2ccc(S)cc12 (isolated molecules, atoms numbered as in the SMILES, hydrogens last, ±0.1 kcal/mol)

{"conformer": "1", "shape": "C1-C2-C3-C4 39°; C9-C10-S11-H22 -180°", "delta_e_kcal_per_mol": 0.00}
{"conformer": "2", "shape": "C1-C2-C3-C4 -38°; C9-C10-S11-H22 34°", "delta_e_kcal_per_mol": 0.11}
{"conformer": "3", "shape": "C1-C2-C3-C4 -38°; C9-C10-S11-H22 -30°", "delta_e_kcal_per_mol": 0.15}